Distorted molecules: calculated positions (Å) and forces (eV/Å, ±0.009); atoms in the order of the SMILES, hydrogens last

# C=C[C@@H](OC(=O)Cc1ccc(C)cc1)SC

Energy above the relaxed shape: 0.481 eV

C1: at (-2.055, 1.893, -2.732); force (1.858, -1.658, 0.019)
C2: at (-2.932, 1.304, -1.913); force (2.206, -0.517, -0.552)
C3: at (-2.692, 0.051, -1.110); force (-0.015, 1.436, 0.134)
O4: at (-1.449, -0.504, -1.505); force (-0.097, -0.371, 0.020)
C5: at (-1.307, -1.815, -1.189); force (0.247, -0.018, 0.234)
O6: at (-2.225, -2.501, -0.834); force (0.208, -0.241, -0.062)
C7: at (0.159, -2.221, -1.262); force (-0.080, 1.910, -1.671)
C8: at (0.961, -1.470, -0.255); force (0.785, 0.656, 1.135)
C9: at (0.752, -1.700, 1.113); force (-0.751, -0.817, -0.268)
C10: at (1.429, -0.982, 2.078); force (0.292, 0.562, 0.711)
C11: at (2.350, 0.043, 1.746); force (-0.510, -1.006, 0.039)
C12: at (3.096, 0.784, 2.810); force (0.399, -2.007, 0.038)
C13: at (2.581, 0.277, 0.401); force (-0.849, -0.986, -0.348)
C14: at (1.902, -0.485, -0.574); force (-0.219, 0.340, -0.533)
S15: at (-2.675, 0.443, 0.687); force (-0.777, -0.836, -0.369)
C16: at (-1.312, 1.533, 0.747); force (0.278, 2.009, 0.802)
H17: at (-1.043, 1.417, -2.866); force (-1.178, 0.564, 0.069)
H18: at (-2.235, 2.754, -3.341); force (-0.383, 0.385, 0.126)
H19: at (-3.809, 1.808, -1.764); force (-2.403, 0.740, 0.537)
H20: at (-3.526, -0.626, -1.222); force (0.028, -0.359, -0.095)
H21: at (0.539, -1.957, -2.275); force (-0.340, -0.063, 0.554)
H22: at (0.252, -3.257, -1.186); force (-0.038, -1.671, 0.440)
H23: at (0.005, -2.474, 1.379); force (0.574, 0.603, 0.081)
H24: at (1.233, -1.174, 3.142); force (0.070, 0.027, -0.535)
H25: at (3.228, 1.771, 2.499); force (0.295, 1.682, -0.153)
H26: at (4.088, 0.311, 2.961); force (-0.459, 0.351, -0.070)
H27: at (2.565, 0.710, 3.744); force (-0.148, 0.254, 0.376)
H28: at (3.269, 1.032, 0.099); force (0.385, 0.424, -0.236)
H29: at (2.047, -0.246, -1.631); force (0.120, -0.078, 0.299)
H30: at (-1.480, 2.475, 0.182); force (0.111, -0.666, 0.178)
H31: at (-1.194, 1.832, 1.808); force (-0.195, -0.206, -0.468)
H32: at (-0.385, 1.084, 0.473); force (0.586, -0.439, -0.436)

# C#C/C=C/CCCO

Energy above the relaxed shape: 2.011 eV

C1: at (3.802, 1.205, 0.823); force (-0.081, -0.035, 0.013)
C2: at (2.638, 0.900, 0.929); force (-0.039, 0.085, -0.039)
C3: at (1.272, 0.516, 1.073); force (-0.489, -0.237, 0.134)
C4: at (0.274, 1.059, 0.364); force (1.952, 1.964, -1.808)
C5: at (-1.123, 0.856, 0.240); force (-1.236, -6.422, 7.194)
C6: at (-1.684, 0.000, -0.796); force (-0.264, 0.594, -2.648)
C7: at (-0.979, -1.296, -1.131); force (0.205, 0.069, 0.312)
O8: at (-1.214, -2.205, -0.061); force (-0.012, 0.010, -0.020)
H9: at (4.823, 1.479, 0.725); force (0.011, 0.000, 0.003)
H10: at (1.055, -0.262, 1.796); force (-0.060, -0.033, 0.012)
H11: at (0.511, 1.829, -0.363); force (1.088, 0.269, -0.047)
H12: at (-1.267, -0.056, 1.313); force (0.203, 2.150, -2.231)
H13: at (-1.767, 1.522, 0.714); force (-0.924, 1.872, -0.056)
H14: at (-2.750, -0.199, -0.688); force (0.107, 0.201, 0.261)
H15: at (-1.563, 0.688, -1.637); force (-0.415, -0.550, -1.100)
H16: at (-1.370, -1.699, -2.069); force (-0.042, 0.079, 0.043)
H17: at (0.094, -1.120, -1.251); force (-0.016, -0.011, -0.019)
H18: at (-0.718, -3.007, -0.229); force (0.011, -0.007, -0.003)